Bond dissociation enthalpy by substituent, calculated (gas phase, 298.15 K, ±2 kJ/mol)

substituent	molecule	product	bond dissociation enthalpy (kJ/mol)
isopropyl	CC(=O)Oc1cnc(C(C)C)nc1	CC(=O)Oc1[c]nc(C(C)C)nc1 + [H]	445.5
carboxy	CC(=O)Oc1cnc(C(=O)O)nc1	CC(=O)Oc1[c]nc(C(=O)O)nc1 + [H]	451.8
hydroxymethyl	CC(=O)Oc1cnc(CO)nc1	CC(=O)Oc1[c]nc(CO)nc1 + [H]	449.3
dimethylamino	CC(=O)Oc1cnc(N(C)C)nc1	CC(=O)Oc1[c]nc(N(C)C)nc1 + [H]	445.2
ethyl	CCc1ncc(OC(C)=O)cn1	CCc1n[c]c(OC(C)=O)cn1 + [H]	446.2